Geometry and vibrations (computed, isolated molecules, Å, at the energy minimum)

C[Si](C)(C)C/C=C\S, C6H14SSi

22
C[Si](C)(C)C/C=C\S
C 0.954 0.438 -1.535
Si -0.638 0.346 -0.566
C -2.037 -0.203 -1.677
C -1.031 2.016 0.173
C -0.446 -0.912 0.828
C 0.581 -0.502 1.829
C 1.850 -0.924 1.870
S 2.522 -2.045 0.689
H 1.182 -0.514 -2.014
H 1.794 0.693 -0.888
H 0.887 1.198 -2.315
H -2.980 -0.255 -1.132
H -1.839 -1.190 -2.097
H -2.170 0.491 -2.508
H -1.941 1.981 0.774
H -0.219 2.366 0.812
H -1.180 2.761 -0.610
H -1.417 -1.027 1.316
H -0.185 -1.879 0.388
H 0.288 0.232 2.570
H 2.537 -0.547 2.614
H 3.489 -2.524 1.478

Harmonic vibrations (cm^-1): 37, 61, 116, 133, 148, 158, 170, 174, 190, 206, 223, 266, 273, 452, 519, 602, 667, 676, 684, 698, 713, 723, 760, 784, 824, 863, 876, 881, 949, 973, 1006, 1151, 1182, 1251, 1288, 1289, 1296, 1370, 1452, 1458, 1459, 1462, 1470, 1472, 1477, 1656, 2714, 3016, 3026, 3026, 3027, 3071, 3107, 3109, 3110, 3110, 3112, 3114, 3155, 3202
Zero-point energy: 4.925 eV
Entropy at 298.15 K (vibrations below 60 cm^-1 counted as 60): 463.6 J/(mol K)
Rotational constants (GHz): 2.280, 0.765, 0.706

C[Si](C)(C)C/C=C\c1ccc(N)cc1, C12H19NSi

33
C[Si](C)(C)C/C=C\c1ccc(N)cc1
C 1.894 -1.060 3.404
Si 0.576 -1.391 2.121
C 1.377 -2.131 0.603
C -0.694 -2.576 2.811
C -0.281 0.240 1.717
C 0.666 1.313 1.287
C 0.807 1.878 0.077
C 0.061 1.604 -1.159
C -0.403 0.338 -1.529
C -1.108 0.142 -2.708
C -1.376 1.209 -3.565
N -2.038 1.002 -4.779
C -0.897 2.474 -3.220
C -0.188 2.659 -2.044
H 1.477 -0.574 4.288
H 2.363 -1.991 3.728
H 2.678 -0.415 3.006
H 2.005 -1.400 0.093
H 2.008 -2.976 0.886
H 0.639 -2.499 -0.111
H -1.167 -2.166 3.705
H -1.480 -2.781 2.083
H -0.236 -3.527 3.084
H -0.765 0.553 2.648
H -1.073 0.084 0.983
H 1.314 1.693 2.069
H 1.528 2.685 0.000
H -0.184 -0.516 -0.908
H -1.441 -0.853 -2.977
H -2.506 1.818 -5.136
H -2.651 0.204 -4.780
H -1.077 3.312 -3.881
H 0.174 3.649 -1.797

Harmonic vibrations (cm^-1): 24, 30, 52, 87, 121, 145, 151, 165, 172, 194, 206, 216, 235, 258, 273, 313, 326, 388, 417, 431, 467, 529, 598, 620, 633, 654, 675, 682, 689, 701, 712, 729, 759, 782, 792, 825, 830, 850, 855, 863, 879, 884, 958, 974, 989, 1006, 1033, 1092, 1145, 1158, 1184, 1199, 1219, 1276, 1287, 1287, 1294, 1307, 1339, 1356, 1436, 1454, 1459, 1461, 1462, 1470, 1472, 1474, 1478, 1558, 1624, 1656, 1673, 1685, 3009, 3024, 3026, 3026, 3086, 3105, 3107, 3110, 3110, 3110, 3111, 3131, 3153, 3167, 3169, 3184, 3225, 3565, 3667
Zero-point energy: 7.611 eV
Entropy at 298.15 K (vibrations below 60 cm^-1 counted as 60): 541.8 J/(mol K)
Rotational constants (GHz): 1.279, 0.273, 0.243

Cc1ccc(/C=C/CB(O)O)cc1, C10H13BO2

26
Cc1ccc(/C=C/CB(O)O)cc1
C -3.373 -3.314 -0.042
C -2.272 -2.301 -0.175
C -1.461 -1.975 0.915
C -0.427 -1.060 0.795
C -0.160 -0.433 -0.428
C 0.926 0.537 -0.617
C 1.868 0.876 0.274
C 2.915 1.917 0.035
B 2.532 3.329 0.640
O 3.520 4.225 0.907
O 1.238 3.691 0.871
C -0.976 -0.755 -1.513
C -2.014 -1.671 -1.389
H -3.814 -3.286 0.953
H -4.162 -3.133 -0.770
H -2.994 -4.323 -0.207
H -1.649 -2.441 1.874
H 0.171 -0.827 1.666
H 0.964 1.000 -1.599
H 1.862 0.413 1.256
H 3.882 1.603 0.430
H 3.055 2.062 -1.041
H 3.168 5.058 1.230
H 0.629 2.981 0.652
H -0.796 -0.277 -2.468
H -2.632 -1.898 -2.249

Harmonic vibrations (cm^-1): 15, 28, 44, 47, 64, 138, 170, 242, 261, 315, 352, 389, 412, 425, 443, 496, 529, 578, 608, 644, 651, 718, 764, 768, 824, 836, 847, 878, 896, 962, 983, 997, 1008, 1028, 1037, 1050, 1058, 1064, 1132, 1165, 1203, 1220, 1237, 1246, 1309, 1334, 1341, 1361, 1371, 1418, 1440, 1444, 1458, 1496, 1501, 1554, 1616, 1662, 1698, 3027, 3038, 3088, 3104, 3126, 3127, 3145, 3166, 3169, 3183, 3191, 3823, 3856
Zero-point energy: 5.816 eV
Entropy at 298.15 K (vibrations below 60 cm^-1 counted as 60): 485.3 J/(mol K)
Rotational constants (GHz): 2.754, 0.267, 0.263

Cc1ccc(/C=C/CC(F)F)cc1, C11H12F2

25
Cc1ccc(/C=C/CC(F)F)cc1
C 1.795 -0.762 4.129
C 1.210 -0.370 2.802
C 0.242 -1.161 2.180
C -0.322 -0.791 0.969
C 0.068 0.390 0.330
C -0.483 0.823 -0.959
C -1.232 0.092 -1.792
C -1.748 0.611 -3.097
C -1.176 -0.148 -4.266
F -1.553 -1.454 -4.204
F -1.669 0.350 -5.431
C 1.031 1.184 0.956
C 1.595 0.809 2.168
H 1.273 -0.262 4.946
H 1.715 -1.835 4.291
H 2.846 -0.483 4.191
H -0.077 -2.080 2.656
H -1.077 -1.423 0.523
H -0.239 1.841 -1.248
H -1.479 -0.935 -1.551
H -2.834 0.516 -3.160
H -1.492 1.663 -3.221
H -0.088 -0.118 -4.320
H 1.347 2.104 0.480
H 2.347 1.439 2.626

Harmonic vibrations (cm^-1): 2, 24, 49, 57, 75, 141, 170, 246, 268, 318, 358, 411, 414, 456, 483, 526, 560, 602, 651, 719, 768, 810, 841, 847, 864, 910, 962, 984, 996, 1009, 1030, 1039, 1064, 1105, 1123, 1135, 1156, 1203, 1230, 1240, 1250, 1300, 1317, 1333, 1343, 1368, 1404, 1418, 1432, 1443, 1476, 1496, 1501, 1555, 1617, 1662, 1709, 3038, 3050, 3096, 3105, 3114, 3128, 3135, 3167, 3169, 3174, 3183, 3194
Zero-point energy: 5.519 eV
Entropy at 298.15 K (vibrations below 60 cm^-1 counted as 60): 477.9 J/(mol K)
Rotational constants (GHz): 2.790, 0.250, 0.237

Cc1ccc(/C=C\CCC#N)cc1, C12H13N

26
Cc1ccc(/C=C\CCC#N)cc1
C 4.041 -1.023 1.374
C 2.644 -0.494 1.208
C 1.670 -0.719 2.179
C 0.376 -0.242 2.019
C 0.005 0.464 0.871
C -1.374 0.963 0.741
C -2.134 0.967 -0.361
C -1.777 0.393 -1.698
C -2.907 -0.485 -2.254
C -4.139 0.275 -2.464
N -5.098 0.904 -2.616
C 0.988 0.706 -0.094
C 2.283 0.233 0.074
H 4.167 -1.963 0.835
H 4.775 -0.319 0.985
H 4.267 -1.209 2.422
H 1.930 -1.265 3.077
H -0.362 -0.421 2.791
H -1.816 1.350 1.652
H -3.128 1.394 -0.284
H -0.879 -0.218 -1.624
H -1.573 1.191 -2.416
H -3.123 -1.301 -1.564
H -2.613 -0.925 -3.206
H 0.746 1.299 -0.965
H 3.029 0.445 -0.681

Harmonic vibrations (cm^-1): 20, 22, 45, 74, 91, 138, 196, 205, 292, 304, 356, 367, 415, 429, 464, 516, 583, 634, 661, 713, 745, 759, 822, 836, 846, 856, 880, 969, 988, 997, 1008, 1022, 1037, 1040, 1065, 1080, 1132, 1202, 1208, 1214, 1240, 1247, 1286, 1323, 1342, 1352, 1364, 1418, 1432, 1453, 1481, 1488, 1496, 1501, 1554, 1612, 1663, 1698, 2296, 3039, 3040, 3066, 3105, 3109, 3116, 3128, 3143, 3162, 3169, 3171, 3186, 3194
Zero-point energy: 5.896 eV
Entropy at 298.15 K (vibrations below 60 cm^-1 counted as 60): 474.9 J/(mol K)
Rotational constants (GHz): 2.526, 0.303, 0.287